Conformers of COCC/C(CO)=N\O, calculated (isolated molecules, atoms numbered as in the SMILES, hydrogens last, from a machine-learned potential, ±0.004 eV):

conformer,shape,relative energy (eV)
1,C1-O2-C3-C4 -175°; O2-C3-C4-C5 71°; C3-C4-C5-C6 -97°; C4-C5-C6-O7 70°; C5-C6-O7-H19 -35°; hydrogen bond O7-H···O2 1.88 Å,0.000
2,C1-O2-C3-C4 -82°; O2-C3-C4-C5 -65°; C3-C4-C5-C6 102°; C4-C5-C6-O7 -45°; C5-C6-O7-H19 -34°; hydrogen bond O7-H···O2 2.03 Å,0.040
3,C1-O2-C3-C4 -178°; O2-C3-C4-C5 61°; C3-C4-C5-C6 -100°; C4-C5-C6-O7 -64°; C5-C6-O7-H19 -66°,0.056
4,C1-O2-C3-C4 179°; O2-C3-C4-C5 -65°; C3-C4-C5-C6 -19°; C4-C5-C6-O7 -65°; C5-C6-O7-H19 -66°,0.083